**Calculated conformers (isolated molecules, atoms numbered as in the SMILES, hydrogens last, from a machine-learned potential, ±0.1 kcal/mol)**

C1N[C@@H]2CCSC[C@H]2CO1

conformer,shape,relative energy (kcal/mol)
1,C4 on C3 equatorial; C7 on C8 equatorial; N2 on C3 equatorial; C9 on C8 equatorial,0.00
2,differs in other angles,6.50

CON1CCC(C(C)(C)C)CC1

conformer,shape,relative energy (kcal/mol)
1,C1-O2-N3-C4 122°; C5-C6-C7-C8 -59°; O2 on N3 axial; C7 on C6 equatorial,0.00
2,C1-O2-N3-C4 -135°; C5-C6-C7-C8 68°,4.86
3,C1-O2-N3-C4 -121°; C5-C6-C7-C8 53°; O2 on N3 axial; C7 on C6 axial,5.14
4,C1-O2-N3-C4 120°; C5-C6-C7-C8 67°,5.42
5,C1-O2-N3-C4 103°; C5-C6-C7-C8 72°,5.64

COCC1=C[C@@H](C(F)(F)F)C1

conformer,shape,relative energy (kcal/mol)
1,C1-O2-C3-C4 67°; O2-C3-C4-C5 -130°; C5-C6-C7-F8 -70°,0.00
2,C1-O2-C3-C4 -69°; O2-C3-C4-C5 126°; C5-C6-C7-F8 171°,0.37
3,C1-O2-C3-C4 177°; O2-C3-C4-C5 130°; C5-C6-C7-F8 170°,0.46
4,C1-O2-C3-C4 -78°; O2-C3-C4-C5 -8°; C5-C6-C7-F8 50°,0.62

CC(=O)Oc1csc(N(C)C)n1

conformer,shape,relative energy (kcal/mol)
1,C1-C2-O4-C5 -179°; C2-O4-C5-C6 2°; S7-C8-N9-C10 165°,0.00
2,C1-C2-O4-C5 174°; C2-O4-C5-C6 106°; S7-C8-N9-C10 -163°,0.74
3,C1-C2-O4-C5 174°; C2-O4-C5-C6 108°; S7-C8-N9-C10 17°,0.82
4,C1-C2-O4-C5 -10°; C2-O4-C5-C6 120°; S7-C8-N9-C10 17°,3.14